**Vibrations (calculated, gas phase, harmonic)**

C[Si](C)(C)[C@H]1CCN(C(=O)O)C1, C8H17NO2Si:

Vibrational wavenumbers, cm⁻¹: 24, 35, 81, 95, 135, 144, 158, 166, 171, 175, 185, 199, 215, 230, 300, 329, 428, 472, 535, 574, 632, 656, 676, 699, 702, 730, 763, 779, 783, 826, 862, 863, 876, 894, 943, 962, 994, 1074, 1088, 1110, 1198, 1206, 1231, 1254, 1279, 1285, 1290, 1290, 1298, 1302, 1350, 1372, 1388, 1459, 1460, 1460, 1471, 1472, 1477, 1493, 1497, 1527, 1536, 1792, 3002, 3023, 3026, 3026, 3028, 3035, 3045, 3105, 3107, 3108, 3109, 3110, 3110, 3111, 3114, 3116, 3816
Zero-point energy: 646 kJ/mol
Entropy at 298.15 K (vibrations below 60 cm^-1 counted as 60): 515.2 J/(mol K)
Rotational constants (GHz): 1.658, 0.404, 0.365

NCCc1nscc1B(O)O, C5H9BN2O2S:

Vibrational wavenumbers, cm⁻¹: 66, 106, 130, 152, 164, 196, 272, 305, 340, 372, 437, 473, 523, 566, 575, 598, 673, 738, 760, 832, 837, 873, 885, 889, 924, 1002, 1023, 1064, 1069, 1105, 1170, 1187, 1222, 1240, 1346, 1351, 1358, 1397, 1411, 1436, 1460, 1489, 1515, 1541, 1655, 3034, 3063, 3100, 3120, 3240, 3380, 3496, 3582, 3853
Zero-point energy: 410 kJ/mol
Entropy at 298.15 K (vibrations below 60 cm^-1 counted as 60): 424.0 J/(mol K)
Rotational constants (GHz): 1.110, 0.912, 0.557